Heats of reaction, calculated (gas phase, 298.15 K, ±0.5 kcal/mol):

reaction: type; heat of reaction (kcal/mol); Gibbs energy of reaction (kcal/mol)
C#CC=CC#N + hydrogen bromide (Br) ⇌ C#CCC(Br)C#N: addition of hydrogen bromide to the C=C bond; -8.6; 1.8
C#CC=CC#N + methane (C) ⇌ vinylacetylene (C#CC=C) + acetonitrile (CC#N): exchange of groups with methane; 2.5; 1.5
C#CC=CC#N + hydrogen chloride (Cl) ⇌ C#CC(Cl)CC#N: addition of hydrogen chloride to the C=C bond; -7.8; 2.6
C#CC=CC#N + hydrogen bromide (Br) ⇌ C#CC(Br)CC#N: addition of hydrogen bromide to the C=C bond; -10.1; 0.4
C#CC=CC(=O)OC + hydrogen chloride (Cl) ⇌ C#CC(Cl)CC(=O)OC: addition of hydrogen chloride to the C=C bond; -8.4; 2.2
C#CC=CC(=O)OC + methane (C) ⇌ acetylene (C#C) + CC=CC(=O)OC: exchange of groups with methane; 6.8; 6.7
C#CC=CC(=O)OC + 1,3-butadiene (C=CC=C) ⇌ C#CC1CC=CCC1C(=O)OC: Diels-Alder reaction with 1,3-butadiene; -36.6; -21.9
C#CC=CC(=O)OC + hydrogen chloride (Cl) ⇌ C#CCC(Cl)C(=O)OC: addition of hydrogen chloride to the C=C bond; -7.8; 2.7
C#CC=CC(C)(C)C + hydrogen chloride (Cl) ⇌ C#CCC(Cl)C(C)(C)C: addition of hydrogen chloride to the C=C bond; -11.3; -0.5
C#CC=CC(C)(C)C + hydrogen ([H][H]) ⇌ C=CC=CC(C)(C)C: hydrogenation of the C#C bond to C=C; -42.2; -33.2
C#CC=CC(C)(C)C + bromine (BrBr) ⇌ C#CC(Br)C(Br)C(C)(C)C: addition of bromine to the C=C bond; -19.5; -7.6
C#CC=CC(C)(C)C + methane (C) ⇌ vinylacetylene (C#CC=C) + neopentane (CC(C)(C)C): exchange of groups with methane; 4.6; 4.3
C#CC=CC1CC1 + hydrogen ([H][H]) ⇌ C#CC=CCCC: opening of the three-membered ring with hydrogen; -34.8; -26.9
C#CC=CC1CC1 + hydrogen ([H][H]) ⇌ C=CC=CC1CC1: hydrogenation of the C#C bond to C=C; -40.4; -31.5
C#CC=CC1CC1 + hydrogen chloride (Cl) ⇌ C#CCC(Cl)C1CC1: addition of hydrogen chloride to the C=C bond; -11.5; -0.8
C#CC=CC1CC1 + methane (C) ⇌ propyne (C#CC) + vinylcyclopropane (C=CC1CC1): exchange of groups with methane; 7.8; 6.7
C#CC=CCC#C + chlorine (ClCl) ⇌ C#CC=CC(Cl)C#C + hydrogen chloride (Cl): chlorination of a saturated carbon; -25.4; -24.9
C#CC=CCC#C + hydrogen bromide (Br) ⇌ C#CCC(Br)CC#C: addition of hydrogen bromide to the C=C bond; -14.9; -4.0
C#CC=CCC#C + hydrogen chloride (Cl) ⇌ C#CCC(Cl)CC#C: addition of hydrogen chloride to the C=C bond; -13.1; -2.3
C#CC=CCC#C + hydrogen bromide (Br) ⇌ C#CCCC(Br)C#C: addition of hydrogen bromide to the C=C bond; -13.0; -2.1
C#CC=CCC=C + 1,3-butadiene (C=CC=C) ⇌ C#CC=CCC1CC=CCC1: Diels-Alder reaction with 1,3-butadiene; -40.4; -25.3
C#CC=CCC=C + hydrogen ([H][H]) ⇌ C#CCCCC=C: hydrogenation of the C=C bond; -26.8; -17.9
C#CC=CCC=C + hydrogen bromide (Br) ⇌ C#CC(Br)CCC=C: addition of hydrogen bromide to the C=C bond; -12.5; -1.5
C#CC=CCC=C + hydrogen ([H][H]) ⇌ C=CC=CCC=C: hydrogenation of the C#C bond to C=C; -41.9; -33.1
C#CC=CCCl + hydrogen bromide (Br) ⇌ C#CC(Br)CCCl: addition of hydrogen bromide to the C=C bond; -13.2; -2.2
C#CC=CCCl + water (O) ⇌ C#CCC(O)CCl: addition of water to the C=C bond; -10.7; 0.8
C#CC=CCCl + hydrogen chloride (Cl) ⇌ C#CC(Cl)CCCl: addition of hydrogen chloride to the C=C bond; -10.8; 0.2
C#CC=CCCl + methane (C) ⇌ acetylene (C#C) + CC=CCCl: exchange of groups with methane; 7.8; 7.6
C#CC=COOC + methane (C) ⇌ acetylene (C#C) + CC=COOC: exchange of groups with methane; 9.2; 9.1
C#CC=COOC + water (O) ⇌ C#CC(O)COOC: addition of water to the C=C bond; -3.9; 7.2
C#CC=COOC + hydrogen chloride (Cl) ⇌ C#CC(Cl)COOC: addition of hydrogen chloride to the C=C bond; -7.6; 2.9
C#CC=COOC + hydrogen ([H][H]) ⇌ C#CC=CO + methanol (CO): reduction of the peroxide with hydrogen; -73.0; -76.2
C#CC=COS(=O)(=O)O + hydrogen bromide (Br) ⇌ C#CC(Br)COS(=O)(=O)O: addition of hydrogen bromide to the C=C bond; -12.3; -1.3
C#CC=COS(=O)(=O)O + methane (C) ⇌ acetylene (C#C) + CC=COS(=O)(=O)O: exchange of groups with methane; 6.7; 6.3
C#CC=COS(=O)(=O)O + 1,3-butadiene (C=CC=C) ⇌ C#CC1CC=CCC1OS(=O)(=O)O: Diels-Alder reaction with 1,3-butadiene; -43.3; -28.0
C#CC=COS(=O)(=O)O + hydrogen chloride (Cl) ⇌ C#CC(Cl)COS(=O)(=O)O: addition of hydrogen chloride to the C=C bond; -10.0; 1.1
C#CC=CS + bromine (BrBr) ⇌ C#CC(Br)C(S)Br: addition of bromine to the C=C bond; -17.2; -6.2
C#CC=CS + methane (C) ⇌ propyne (C#CC) + C=CS: exchange of groups with methane; 7.8; 6.5
C#CC=CS + hydrogen bromide (Br) ⇌ C#CCC(S)Br: addition of hydrogen bromide to the C=C bond; -9.5; 1.0
C#CC=CS + methane (C) ⇌ acetylene (C#C) + CC=CS: exchange of groups with methane; 10.8; 10.4
C#CCC=CBr + methane (C) ⇌ acetylene (C#C) + CCC=CBr: exchange of groups with methane; 5.8; 5.7
C#CCC=CBr + hydrogen chloride (Cl) ⇌ C#CCC(Cl)CBr: addition of hydrogen chloride to the C=C bond; -17.1; -6.2
C#CCC=CBr + chlorine (ClCl) ⇌ C#CC(Cl)C=CBr + hydrogen chloride (Cl): chlorination of a saturated carbon; -25.1; -24.5
C#CCC=CBr + water (O) ⇌ C#CCC(O)CBr: addition of water to the C=C bond; -14.6; -3.2
C#CCC=CC + hydrogen chloride (Cl) ⇌ C#CCCC(C)Cl: addition of hydrogen chloride to the C=C bond; -16.7; -5.7
C#CCC=CC + bromine (BrBr) ⇌ C#CCC(Br)C(C)Br: addition of bromine to the C=C bond; -29.1; -17.3
C#CCC=CC + water (O) ⇌ C#CCCC(C)O: addition of water to the C=C bond; -11.2; 0.1
C#CCC=CC + hydrogen bromide (Br) ⇌ C#CCCC(C)Br: addition of hydrogen bromide to the C=C bond; -18.6; -7.4